Calculated heats of reaction (isolated molecules, 298.15 K, ±0.5 kcal/mol)

reaction,type,ΔH (kcal/mol),ΔG (kcal/mol)
NCOCC(N)=O + ClCl → NCOC(Cl)C(N)=O + Cl,chlorination of a saturated carbon,-30.1,-29.3
NCOCC(N)=O + C → CCOCN + NC=O,exchange of groups with methane,8.4,6.4
NCOCC(N)=O + O → N + NCOCC(=O)O,hydrolysis of the C(=O)-N bond,3.7,4.2
NCOCC(N)=O + C → CC(N)=O + COCN,exchange of groups with methane,5.5,2.6
NCOCC(N)=O + ClCl → NC(=O)COC(N)Cl + Cl,chlorination of a saturated carbon,-32.3,-31.0